# Geometry (computed, gas phase, Å, at the energy minimum)

## CC(=O)OC/C=C\CN(C)C, C8H15NO2

Rotational constants (GHz): 1.835, 0.597, 0.503

26
CC(=O)OC/C=C\CN(C)C
O -0.026 2.187 1.758
H -1.309 1.124 2.879
H -2.449 1.535 0.673
H 1.305 -0.792 -1.471
H -0.462 -3.948 -0.839
C 1.720 3.413 0.785
N -0.497 -1.919 -1.336
C -0.830 -1.495 0.018
H -0.074 0.138 2.072
C -1.716 0.749 0.815
C 1.086 2.073 1.010
H 2.719 3.277 0.387
C 0.183 -3.201 -1.299
H 1.747 3.981 1.711
H -0.161 0.031 -2.019
H -1.355 -2.325 0.498
O 1.499 1.027 0.578
H -2.493 -0.335 -0.783
H 1.117 3.969 0.069
H 0.076 -1.289 0.606
H 0.410 -3.520 -2.315
C 0.347 -0.931 -1.992
H 1.127 -3.158 -0.733
H 0.541 -1.250 -3.015
C -1.737 -0.303 -0.007
C -0.770 0.963 1.949

## NC[C@H](N)C(=O)NC[N+](=O)[O-], C4H10N4O3

Rotational constants (GHz): 1.936, 0.696, 0.641

21
NC[C@H](N)C(=O)NC[N+](=O)[O-]
H 2.536 0.903 2.067
O -0.486 0.640 2.346
H 0.478 -0.263 -2.421
H 0.792 -2.375 -1.744
N -2.028 -0.890 -0.262
H -3.024 -1.037 -0.340
C 1.661 1.187 1.495
C 0.055 -0.488 -1.441
H -0.198 -2.221 -0.448
N 0.534 1.277 2.530
H 1.749 2.203 1.121
O 0.763 2.007 3.477
C -1.471 -0.438 -1.535
H -1.791 -1.132 -2.312
N 1.371 0.286 0.462
H 1.534 -0.706 0.546
O 0.121 1.794 -0.677
N 0.551 -1.776 -0.969
C 0.508 0.651 -0.529
H -1.772 0.571 -1.824
H -1.886 -0.192 0.458

## COC(=O)c1nc(C(F)(F)F)cs1, C6H4F3NO2S

Rotational constants (GHz): 1.355, 0.399, 0.326

17
COC(=O)c1nc(C(F)(F)F)cs1
O 0.452 0.914 1.959
N 0.003 -0.683 -0.257
C -0.139 0.611 -0.283
F 1.045 -3.129 -1.454
C 0.660 1.780 3.085
C -0.631 -0.292 -2.451
C -0.185 -2.674 -1.690
S -0.617 1.278 -1.798
O -0.106 2.729 0.748
F -0.502 -2.995 -2.950
H 1.397 2.539 2.842
C 0.068 1.540 0.857
H -0.275 2.261 3.361
H -0.888 -0.487 -3.477
H 1.013 1.135 3.880
C -0.277 -1.194 -1.488
F -1.017 -3.333 -0.884

## O=C(Nc1ccnnc1)c1ccccc1, C11H9N3O

Rotational constants (GHz): 2.121, 0.272, 0.244

24
O=C(Nc1ccnnc1)c1ccccc1
C 1.779 1.264 -0.015
H -2.765 -1.183 0.976
H -1.098 2.699 -1.064
C -0.204 -3.283 0.366
H 0.499 4.498 -1.692
C -0.606 0.387 0.061
H 0.833 -3.335 0.051
O -1.773 0.673 0.240
C 2.215 3.436 -0.959
C -0.857 -2.045 0.461
C -2.702 -3.339 1.145
H 2.911 4.220 -1.219
H -3.728 -3.438 1.471
H 3.724 2.157 -0.124
N -2.041 -4.487 1.036
C 0.419 1.416 -0.286
C 2.674 2.274 -0.349
H 0.820 -1.053 -0.148
C 0.858 3.593 -1.223
N -0.128 -0.901 0.148
C -2.175 -2.077 0.874
C -0.039 2.591 -0.881
N -0.766 -4.447 0.639
H 2.149 0.382 0.492

## C#CC[C@H]1CC[C@H](C2CCC2)C1=O, C12H16O

Rotational constants (GHz): 1.579, 0.457, 0.423

29
C#CC[C@H]1CC[C@H](C2CCC2)C1=O
H 1.704 1.227 -0.996
C 0.016 -3.068 1.360
H 1.868 2.486 1.139
C -0.719 -1.977 -0.893
C -0.420 -0.599 -1.496
H 1.815 3.908 -0.937
H -1.004 0.555 0.222
H -0.695 -2.779 -1.629
C -1.233 -2.701 2.027
H 0.449 -0.659 -2.158
H -1.250 -0.200 -2.076
C 0.343 -2.138 0.193
C 0.615 -0.707 0.659
H -0.974 2.675 -1.251
C 0.104 2.634 -1.418
H 0.101 2.569 1.228
C 0.739 1.511 -0.567
C -2.266 -2.367 2.552
H 0.832 -3.019 2.082
H 1.278 -2.481 -0.261
H -1.709 -1.970 -0.433
C -0.072 0.269 -0.284
C 0.957 2.554 0.552
H -0.053 -4.098 1.007
O 1.287 -0.416 1.619
H 0.299 2.644 -2.488
C 0.840 3.656 -0.523
H -3.168 -2.083 3.034
H 0.317 4.574 -0.263

## C#CC[C@H]1CC[C@@H](C2CCC2)C1=O, C12H16O

Rotational constants (GHz): 1.157, 0.609, 0.542

29
C#CC[C@H]1CC[C@@H](C2CCC2)C1=O
H -2.243 -1.698 -2.734
H -1.044 -3.305 0.975
C 1.642 -1.388 -0.231
C -1.094 -2.522 -0.962
H 0.876 2.679 -1.459
C -1.204 3.017 -0.608
C 0.652 0.477 0.959
C 0.638 -2.002 0.743
H -1.618 2.863 -1.602
C -0.343 -3.032 0.185
O -1.077 -0.863 2.028
H -1.496 2.131 1.376
H 1.164 -1.242 -1.201
H 0.760 1.128 1.827
C -1.525 1.832 0.328
H 2.701 -0.172 1.213
H -1.462 4.017 -0.267
C -0.180 1.201 -0.092
C 0.284 2.603 -0.550
H 2.427 0.666 -0.312
H -0.334 0.558 -0.962
H 0.193 -3.935 -0.109
H 1.180 -2.468 1.574
H 2.519 -2.014 -0.383
C 1.985 -0.030 0.401
C -0.077 -0.797 1.354
C -1.697 -2.075 -1.905
H -2.432 1.258 0.152
H 0.805 3.116 0.261